Geometry and vibrations (calculated, isolated molecules, Å, at the energy minimum)

**CP(C)CC(=O)/C=C\CC#N, C8H12NOP**

23
CP(C)CC(=O)/C=C\CC#N
H -2.6705 -0.8494 -1.3695
H -2.1369 0.7766 -1.6345
H 0.9100 2.2627 2.9278
C -0.6512 -0.7037 -2.0922
C 0.4081 1.3450 2.6213
P 1.6922 0.1397 2.1188
C 2.2796 0.9519 0.5770
H 1.2948 -2.0223 1.0966
H 2.9341 0.2790 0.0238
H -0.1387 0.9564 3.4792
H -0.3028 1.5678 1.8264
H 2.8705 1.8199 0.8679
H 0.0580 -1.6109 2.3012
N -3.1509 -0.2589 -4.4351
H 1.4716 1.2855 -0.0744
H 1.1311 -1.3009 -1.1904
H -0.2280 -0.8538 -3.0771
O -1.4151 -0.3161 0.6522
C 0.6245 -1.2382 1.4486
C -2.6907 -0.2420 -3.3750
C 0.1201 -0.9524 -1.0261
C -0.3289 -0.8042 0.3787
C -2.0808 -0.2318 -2.0450

Harmonic vibrations (cm^-1): 11, 35, 73, 77, 134, 151, 188, 214, 219, 239, 254, 302, 319, 353, 378, 451, 535, 591, 658, 691, 726, 732, 776, 818, 833, 858, 922, 928, 941, 971, 976, 1011, 1045, 1096, 1196, 1227, 1242, 1258, 1313, 1322, 1337, 1434, 1445, 1455, 1464, 1466, 1478, 1481, 1661, 1723, 2301, 3029, 3035, 3062, 3071, 3109, 3117, 3123, 3124, 3126, 3130, 3172, 3191
Zero-point energy: 482.1 kJ/mol
Entropy at 298.15 K (vibrations below 60 cm^-1 counted as 60): 479.7 J/(mol K)
Rotational constants (GHz): 2.349, 0.387, 0.376

**C/C=C(\O)Cc1cccs1, C8H10OS**

20
C/C=C(\O)Cc1cccs1
C -0.9243 -0.8942 0.4748
C 0.3310 0.7166 -0.9509
H -1.7841 0.6190 -0.7858
H -0.7600 -2.9033 -0.2813
H -1.0571 -0.7530 -1.6204
C -0.8572 -1.6797 2.8216
C -0.8049 -2.2538 0.5810
H -0.6847 -3.7434 2.2199
C 0.3744 2.0255 -1.2042
C -0.7695 -2.7081 1.9298
H -0.5746 2.5375 -1.2887
C 1.6327 2.8074 -1.4014
H -0.8564 -1.7300 3.8968
O 1.4846 -0.0193 -0.8787
H 1.6692 3.6642 -0.7283
S -0.9768 -0.1641 2.0323
H 1.2925 -0.8338 -0.4028
C -0.9390 -0.0676 -0.7772
H 1.6992 3.1941 -2.4192
H 2.5048 2.1860 -1.2172

Harmonic vibrations (cm^-1): 33, 53, 84, 116, 214, 230, 275, 313, 382, 388, 494, 533, 579, 589, 669, 710, 716, 764, 805, 834, 859, 871, 915, 938, 1014, 1058, 1061, 1097, 1111, 1148, 1209, 1220, 1280, 1311, 1345, 1376, 1396, 1425, 1471, 1483, 1500, 1502, 1576, 1768, 3037, 3037, 3092, 3105, 3141, 3183, 3204, 3226, 3257, 3780
Zero-point energy: 423.3 kJ/mol
Entropy at 298.15 K (vibrations below 60 cm^-1 counted as 60): 422.2 J/(mol K)
Rotational constants (GHz): 2.669, 0.641, 0.592

**C#CCC1=C[C@H]1c1ccncc1, C11H9N**

21
C#CCC1=C[C@H]1c1ccncc1
C -0.5285 2.7110 -2.2580
H 0.7519 2.1983 -0.6710
C -1.0061 1.0519 -0.5249
H 1.3379 -2.5295 3.5321
C -0.7133 3.0187 -3.4073
H -0.6643 3.1052 -0.1971
C 0.8887 -1.3153 -0.0296
H -0.8718 3.2957 -4.4198
C 1.1955 -2.1724 2.5201
H 2.6467 -2.5013 -0.3543
C 0.1321 -1.3297 2.2216
C -1.7490 0.0415 -0.8284
H 0.8106 -1.0071 -1.0638
N 2.0888 -2.5917 1.6210
C -0.0402 -0.8811 0.9149
C 1.9184 -2.1563 0.3687
C -1.1653 0.0272 0.5664
H -0.5560 -1.0291 3.0006
C -0.3161 2.3163 -0.8669
H -1.8158 0.2568 1.4074
H -2.3441 -0.5092 -1.5317

Harmonic vibrations (cm^-1): 32, 35, 82, 118, 181, 223, 299, 318, 369, 380, 387, 488, 583, 618, 653, 660, 677, 719, 758, 774, 831, 846, 886, 934, 939, 980, 983, 1004, 1008, 1019, 1058, 1086, 1105, 1145, 1234, 1236, 1248, 1268, 1338, 1352, 1395, 1448, 1463, 1530, 1608, 1646, 1844, 2184, 3040, 3074, 3086, 3168, 3169, 3187, 3190, 3291, 3463
Zero-point energy: 428.5 kJ/mol
Entropy at 298.15 K (vibrations below 60 cm^-1 counted as 60): 431.3 J/(mol K)
Rotational constants (GHz): 2.522, 0.456, 0.421

**O/N=C/c1cnncc1O, C5H5N3O2**

15
O/N=C/c1cnncc1O
C -0.5427 0.9948 0.1197
H -2.1382 2.4208 0.3480
O 0.3976 1.9421 0.1265
N -2.8961 0.5220 0.2506
O 3.2451 -0.8657 -0.3074
C -0.2877 -0.3657 -0.0057
H 1.2649 1.5061 0.0266
C -1.8856 1.3745 0.2468
N -2.6634 -0.7926 0.1306
C -1.4115 -1.2018 0.0100
C 1.0452 -0.9259 -0.1466
H 3.9208 -0.1831 -0.3172
H -1.2848 -2.2738 -0.0813
N 2.0645 -0.1500 -0.1676
H 1.1719 -2.0015 -0.2329

Harmonic vibrations (cm^-1): 107, 169, 173, 214, 327, 360, 391, 399, 479, 480, 587, 594, 693, 719, 784, 827, 920, 944, 947, 974, 1010, 1034, 1190, 1253, 1268, 1300, 1312, 1353, 1442, 1468, 1505, 1602, 1652, 1676, 3138, 3171, 3198, 3523, 3832
Zero-point energy: 281.2 kJ/mol
Entropy at 298.15 K (vibrations below 60 cm^-1 counted as 60): 372.2 J/(mol K)
Rotational constants (GHz): 3.197, 0.895, 0.699

**N#CCCN(C=O)CS, C5H8N2OS**

17
N#CCCN(C=O)CS
H -0.2087 2.1500 1.8021
C 0.3769 0.2578 0.9351
H -0.1070 -1.5174 -1.9124
N -0.0998 -0.7244 -0.0160
H 0.4739 -0.2200 1.9078
H 0.4197 0.1605 -1.8368
C -0.5892 1.4363 1.0722
N -0.8675 2.6066 -1.2520
C 0.4728 -0.8017 -1.3347
H 1.3593 0.5968 0.6125
H -1.5525 1.0704 1.4237
C -0.7686 2.1161 -0.2097
S 2.1991 -1.3871 -1.3828
H 2.7755 -0.1819 -1.3516
C -1.0373 -1.6143 0.4026
H -1.3058 -2.3508 -0.3676
O -1.5407 -1.5970 1.5076

Harmonic vibrations (cm^-1): 34, 56, 95, 114, 163, 179, 259, 309, 326, 369, 391, 455, 586, 676, 730, 788, 812, 844, 970, 1024, 1027, 1032, 1066, 1190, 1234, 1257, 1324, 1328, 1366, 1402, 1424, 1461, 1478, 1481, 1491, 1746, 2297, 2714, 3002, 3074, 3077, 3087, 3125, 3137, 3147
Zero-point energy: 341.8 kJ/mol
Entropy at 298.15 K (vibrations below 60 cm^-1 counted as 60): 422.2 J/(mol K)
Rotational constants (GHz): 1.519, 1.042, 0.725